Calculated vibrations (gas phase, harmonic):

**C=C[C@H]1N[C@@H]1C#N, C5H6N2**

Vibrational wavenumbers, cm⁻¹: 91, 147, 172, 289, 322, 450, 521, 564, 666, 839, 866, 910, 944, 1008, 1013, 1041, 1054, 1139, 1192, 1254, 1272, 1312, 1345, 1415, 1492, 1698, 2289, 3152, 3158, 3173, 3188, 3248, 3522
Zero-point energy: 2.774 eV
Entropy at 298.15 K (vibrations below 60 cm^-1 counted as 60): 343.4 J/(mol K)
Rotational constants (GHz): 7.334, 1.448, 1.305

**C=C[C@H]1N[C@H]1C(C)=O, C6H9NO**

Vibrational wavenumbers, cm⁻¹: 62, 105, 121, 170, 226, 309, 337, 394, 462, 609, 614, 708, 786, 844, 880, 937, 960, 985, 1011, 1029, 1069, 1098, 1152, 1192, 1217, 1270, 1301, 1330, 1374, 1390, 1427, 1474, 1480, 1484, 1689, 1758, 3044, 3113, 3148, 3150, 3166, 3168, 3183, 3244, 3452
Zero-point energy: 3.839 eV
Entropy at 298.15 K (vibrations below 60 cm^-1 counted as 60): 379.1 J/(mol K)
Rotational constants (GHz): 3.391, 1.410, 1.266

**C=C[C@H]1N[C@@H]1C(C)=O, C6H9NO**

Vibrational wavenumbers, cm⁻¹: 65, 102, 123, 154, 199, 302, 342, 375, 469, 590, 616, 677, 840, 871, 888, 935, 960, 991, 1014, 1022, 1061, 1073, 1151, 1179, 1215, 1270, 1291, 1311, 1357, 1394, 1424, 1473, 1484, 1492, 1694, 1761, 3044, 3113, 3147, 3150, 3167, 3170, 3172, 3244, 3468
Zero-point energy: 3.834 eV
Entropy at 298.15 K (vibrations below 60 cm^-1 counted as 60): 381.6 J/(mol K)
Rotational constants (GHz): 4.220, 1.151, 1.057

**C=C[C@H]1N[C@H]1C(C)C, C7H13N**

Vibrational wavenumbers, cm⁻¹: 59, 92, 154, 212, 226, 254, 300, 326, 367, 397, 480, 561, 711, 782, 831, 871, 927, 928, 934, 974, 991, 1009, 1050, 1059, 1115, 1160, 1180, 1200, 1240, 1267, 1284, 1315, 1337, 1352, 1373, 1404, 1422, 1449, 1484, 1494, 1498, 1511, 1519, 1687, 3029, 3031, 3035, 3102, 3107, 3114, 3116, 3117, 3147, 3150, 3164, 3243, 3470
Zero-point energy: 5.122 eV
Entropy at 298.15 K (vibrations below 60 cm^-1 counted as 60): 389.7 J/(mol K)
Rotational constants (GHz): 3.457, 1.299, 1.061

**C=C[C@H]1N[C@@H]1C(F)(F)F, C5H6F3N**

Vibrational wavenumbers, cm⁻¹: 67, 79, 124, 209, 269, 302, 381, 432, 536, 572, 611, 645, 698, 828, 875, 900, 960, 978, 1015, 1044, 1093, 1116, 1150, 1197, 1202, 1222, 1287, 1304, 1325, 1388, 1446, 1504, 1693, 3154, 3157, 3173, 3185, 3256, 3520
Zero-point energy: 2.969 eV
Entropy at 298.15 K (vibrations below 60 cm^-1 counted as 60): 382.2 J/(mol K)
Rotational constants (GHz): 3.693, 0.929, 0.893

**C=C[C@H]1N[C@@H]1C1CCC1, C8H13N**

Vibrational wavenumbers, cm⁻¹: 64, 83, 103, 162, 208, 264, 328, 392, 553, 590, 614, 684, 760, 790, 819, 888, 910, 922, 932, 941, 963, 992, 1012, 1031, 1035, 1072, 1109, 1136, 1145, 1173, 1201, 1221, 1259, 1260, 1264, 1274, 1280, 1291, 1324, 1366, 1387, 1459, 1481, 1484, 1490, 1518, 1692, 3050, 3061, 3063, 3068, 3115, 3123, 3128, 3135, 3137, 3148, 3159, 3240, 3520
Zero-point energy: 5.323 eV
Entropy at 298.15 K (vibrations below 60 cm^-1 counted as 60): 391.4 J/(mol K)
Rotational constants (GHz): 5.334, 0.804, 0.777